Computed reaction enthalpies from bond strengths (isolated molecules, 298.15 K, bond dissociation enthalpies in kcal/mol, machine-learned potential, ±0.6 kcal/mol)

C=CCC(=O)N(C)CC#N + [H][H] -> C=CCC(=O)NCC#N + C
Broken: N-C in C=CCC(=O)N(C)CC#N 91.2, H-H in [H][H] 104.1
Formed: N-H in C=CCC(=O)NCC#N 109.9, C-H in C 104.7
ΔH = 195.3 - 214.6 = -19.3 kcal/mol

COC(=O)c1ccnc(NC(C)=O)n1 + OO -> COC(=O)c1ccnc(O)n1 + CC(=O)NO
Broken: C-N in COC(=O)c1ccnc(NC(C)=O)n1 113.5, O-O in OO 50.1
Formed: C-O in COC(=O)c1ccnc(O)n1 118.2, N-O in CC(=O)NO 70.3
ΔH = 163.6 - 188.5 = -24.9 kcal/mol